**Conformers of OC(O)(F)C[C@H]1CO1 (calculated, isolated molecules, atoms numbered as in the SMILES, hydrogens last, ±0.4 kJ/mol)**

| conformer | shape | ΔE (kJ/mol) |
| --- | --- | --- |
| 1 | H9-O1-C2-O3 -163°; O1-C2-O3-H10 -36°; O1-C2-C5-C6 66°; C2-C5-C6-C7 -129°; hydrogen bond O1-H···O8 1.97 Å | 0.00 |
| 2 | H9-O1-C2-O3 165°; O1-C2-O3-H10 37°; O1-C2-C5-C6 -56°; C2-C5-C6-C7 -36°; hydrogen bond O1-H···O8 1.86 Å | 0.02 |
| 3 | H9-O1-C2-O3 91°; O1-C2-O3-H10 39°; O1-C2-C5-C6 65°; C2-C5-C6-C7 -129°; hydrogen bond O1-H···O8 1.94 Å | 2.74 |
| 4 | H9-O1-C2-O3 -83°; O1-C2-O3-H10 -45°; O1-C2-C5-C6 -56°; C2-C5-C6-C7 -37°; hydrogen bond O1-H···O8 1.86 Å | 3.85 |
| 5 | H9-O1-C2-O3 -52°; O1-C2-O3-H10 -60°; O1-C2-C5-C6 -61°; C2-C5-C6-C7 93° | 19.55 |

15
OC(O)(F)C[C@H]1CO1 conformer 1, 0.00 kJ/mol
O 0.3394 -1.9110 -0.2703
C -0.3593 -0.9738 -0.9865
O -1.4801 -1.5517 -1.5063
F 0.4499 -0.5451 -2.0379
C -0.7425 0.2565 -0.1870
C 0.4732 1.0342 0.2264
C 0.6861 1.4287 1.6156
O 1.3989 0.3135 1.0668
H 0.9631 -1.4500 0.3061
H -1.2481 -2.4535 -1.7488
H -1.3041 -0.0781 0.6831
H -1.3905 0.8755 -0.8053
H 0.9681 1.6012 -0.5509
H -0.0610 1.1690 2.3542
H 1.3069 2.2846 1.8408

15
OC(O)(F)C[C@H]1CO1 conformer 2, 0.02 kJ/mol
O -0.6060 -1.5004 0.9116
C 0.4427 -0.6277 0.9973
O 0.9372 -0.6366 2.2691
F 1.4511 -1.0782 0.1373
C 0.1075 0.8015 0.6153
C -0.4911 0.9944 -0.7533
C -0.1325 0.2369 -1.9496
O -1.3631 -0.0404 -1.2471
H -1.0790 -1.3028 0.0869
H 0.8819 -1.5436 2.5858
H 1.0151 1.3980 0.7004
H -0.5980 1.1624 1.3626
H -0.8948 1.9874 -0.9133
H 0.6082 -0.5447 -1.8846
H -0.2792 0.6940 -2.9185

15
OC(O)(F)C[C@H]1CO1 conformer 3, 2.74 kJ/mol
O -0.4629 -0.2963 1.9270
C 0.6954 -0.5095 1.2138
O 1.6089 0.5069 1.3926
F 1.2219 -1.6668 1.7269
C 0.4713 -0.7022 -0.2739
C -0.0744 0.5448 -0.9068
C -1.2616 0.5079 -1.7556
O -1.3585 0.9681 -0.4019
H -1.0764 0.1853 1.3560
H 1.5648 0.7605 2.3195
H -0.2197 -1.5343 -0.3971
H 1.4244 -0.9649 -0.7295
H 0.6210 1.3649 -1.0269
H -1.7407 -0.4435 -1.9461
H -1.4135 1.2792 -2.4978

15
OC(O)(F)C[C@H]1CO1 conformer 4, 3.85 kJ/mol
O -1.7158 -0.1035 0.8759
C -0.5734 0.6450 1.0213
O 0.3725 0.0109 1.8047
F -0.9756 1.7806 1.6762
C 0.0621 1.0741 -0.2889
C 0.4174 -0.0342 -1.2459
C 0.9283 -1.3451 -0.8561
O -0.4453 -1.1868 -1.2717
H -1.5434 -0.7313 0.1552
H -0.0989 -0.3451 2.5650
H 0.9568 1.6517 -0.0585
H -0.6524 1.7405 -0.7699
H 0.6752 0.3130 -2.2396
H 1.0587 -1.5691 0.1914
H 1.5337 -1.9007 -1.5588